Distorted molecules: calculated positions (Å), relaxed positions (Å), forces (meV/Å, ±9) and work on the way back, half of force times distance (meV); atoms in the order of the SMILES, hydrogens last

# CC(=O)O[C@@H]1CCC[C@@H]1C=[N+]=[N-]

atom x y z x0 y0 z0 Fx Fy Fz work
C1 1.833 1.372 -2.241 1.938 1.350 -2.165 -700 -1752 1894 54
C2 1.587 1.315 -0.701 1.633 1.289 -0.698 3828 2635 2352 57
O3 2.307 1.830 0.320 2.276 1.808 0.177 -3630 -2714 -5681 492
O4 0.489 0.648 -0.571 0.521 0.562 -0.476 -754 -956 3668 203
C5 0.138 0.471 0.871 0.108 0.431 0.898 -1690 -2612 348 82
C6 0.724 -0.853 1.642 0.835 -0.728 1.554 7194 3942 -9024 1043
C7 0.249 -2.000 0.830 0.171 -1.985 0.957 -3650 -1311 6836 567
C8 -1.151 -1.466 0.456 -1.208 -1.526 0.430 -2123 -4356 249 188
C9 -1.318 -0.093 0.853 -1.343 -0.049 0.846 1306 3228 971 51
C10 -2.267 0.694 -0.007 -2.276 0.779 0.018 -1454 2165 12401 254
N11 -2.287 0.629 -1.149 -2.220 0.720 -1.277 2518 -2457 -20415 1279
N12 -2.012 0.415 -2.413 -2.157 0.632 -2.411 -2131 1336 7927 307
H13 2.113 0.326 -2.566 2.138 0.346 -2.535 -727 1095 266 6
H14 0.930 1.769 -2.753 1.074 1.732 -2.703 942 -252 294 80
H15 2.709 1.903 -2.241 2.801 1.985 -2.329 1919 1876 -1153 216
H16 0.269 1.360 1.458 0.245 1.386 1.398 220 538 -269 12
H17 0.662 -0.679 2.586 0.663 -0.672 2.630 -1229 225 5994 132
H18 1.978 -0.583 1.449 1.909 -0.678 1.390 -3104 -1216 699 144
H19 0.820 -2.361 0.065 0.772 -2.382 0.143 1474 -605 -1817 -100
H20 0.085 -2.840 1.716 0.081 -2.773 1.702 569 1331 -2672 62
H21 -1.184 -1.663 -0.577 -1.241 -1.603 -0.656 -671 443 -1587 95
H22 -2.076 -2.037 0.892 -2.032 -2.119 0.821 1914 455 -727 49
H23 -1.519 0.003 1.941 -1.717 -0.004 1.872 -784 -144 -727 103
H24 -2.966 1.477 0.399 -2.969 1.499 0.417 765 -895 170 -9

Sum of the work: 5369 meV. Energy above the relaxed shape: 5591 meV

# COCC(=O)O/N=C/OC(C)=O

atom x y z x0 y0 z0 Fx Fy Fz work
C1 -1.839 -3.919 -1.108 -1.910 -3.807 -1.169 -2140 5018 -2091 421
O2 -0.549 -3.313 -1.330 -0.581 -3.390 -1.421 -650 -4762 -1917 281
C3 -0.316 -2.080 -0.916 -0.304 -2.122 -0.918 1803 1607 1131 -24
C4 -0.925 -0.962 -1.825 -0.919 -1.028 -1.777 1911 -7159 3348 322
O5 -1.611 -1.181 -2.730 -1.590 -1.202 -2.746 -2221 -393 -3525 9
O6 -0.736 0.173 -1.390 -0.676 0.270 -1.401 -166 9778 548 466
N7 0.091 0.503 -0.370 0.136 0.363 -0.248 -311 -17207 -2287 1058
C8 0.256 1.527 0.037 0.316 1.595 -0.001 905 16135 1350 550
O9 1.094 1.881 1.064 1.077 1.879 1.084 -589 -2366 180 9
C10 1.191 3.201 1.330 1.273 3.218 1.361 4844 -4047 6183 260
C11 2.096 3.381 2.682 2.114 3.358 2.586 -1531 -2429 -2281 124
O12 0.874 4.035 0.650 0.814 4.094 0.692 -2666 5670 -4405 155
H13 -2.072 -3.774 -0.083 -2.114 -3.806 -0.094 -294 -455 1131 7
H14 -2.618 -3.132 -1.693 -2.631 -3.167 -1.678 1584 -2213 1457 39
H15 -2.102 -4.893 -1.504 -1.996 -4.820 -1.549 1222 -132 -51 61
H16 -0.591 -1.983 0.160 -0.651 -1.999 0.112 -105 609 -544 11
H17 0.822 -2.008 -0.931 0.776 -1.991 -0.910 -1353 406 56 35
H18 -0.087 2.415 -0.570 -0.083 2.420 -0.575 -129 -348 1103 -4
H19 2.284 4.409 2.709 2.284 4.409 2.786 -38 1437 782 30
H20 3.055 2.858 2.528 3.059 2.838 2.440 -537 47 -29 0
H21 1.541 2.872 3.491 1.606 2.889 3.426 459 804 -141 26

Sum of the work: 3837 meV. Energy above the relaxed shape: 3873 meV

# C=C/C=C(\C)C(=O)CCO

atom x y z x0 y0 z0 Fx Fy Fz work
C1 1.020 -3.489 1.084 1.004 -3.473 1.068 -582 1331 -414 19
C2 0.989 -2.592 0.053 1.000 -2.591 0.060 98 -895 1167 4
C3 0.410 -1.274 0.194 0.407 -1.274 0.193 566 468 -1952 0
C4 0.362 -0.288 -0.752 0.369 -0.308 -0.750 556 -955 -70 11
C5 0.949 -0.443 -2.162 0.948 -0.421 -2.127 778 1211 1881 46
C6 -0.279 1.023 -0.451 -0.279 0.994 -0.448 -230 -221 -570 2
O7 -0.312 1.869 -1.338 -0.278 1.871 -1.299 12 17 373 7
C8 -0.928 1.263 0.899 -0.931 1.241 0.898 -1022 -1051 -69 13
C9 -1.624 2.601 1.003 -1.608 2.599 0.955 269 194 -2202 55
O10 -0.663 3.656 0.847 -0.683 3.662 0.842 -725 -193 755 5
H11 0.576 -3.238 2.052 0.564 -3.228 2.026 159 -10 -339 3
H12 1.431 -4.470 0.995 1.445 -4.453 0.958 254 -323 -202 3
H13 1.434 -2.879 -0.882 1.448 -2.866 -0.885 56 -28 -253 1
H14 0.001 -1.055 1.122 -0.041 -1.073 1.158 -709 233 1656 43
H15 1.642 0.426 -2.314 1.641 0.398 -2.308 -488 -950 -82 13
H16 0.151 -0.334 -2.842 0.160 -0.330 -2.875 -787 40 -1058 14
H17 1.453 -1.395 -2.278 1.466 -1.362 -2.279 47 109 -109 2
H18 -1.672 0.439 1.091 -1.659 0.451 1.097 616 653 -254 7
H19 -0.165 1.139 1.637 -0.167 1.178 1.676 495 110 682 15
H20 -2.154 2.715 1.932 -2.101 2.718 1.918 19 178 356 -2
H21 -2.363 2.634 0.144 -2.369 2.664 0.174 558 150 1032 16
H22 -0.356 3.587 -0.055 -0.334 3.603 -0.052 59 -69 -324 0

Sum of the work: 278 meV. Energy above the relaxed shape: 280 meV